Tautomers (calculated, isolated molecules, 298.15 K, ±0.02 eV)

tautomer A: tautomer B | ΔH (A to B) (eV) | ΔG (A to B) (eV)
- CC(C)C(N)C(=O)OCC=O: CC(C)C(N)=C(O)OCC=O | 1.077 | 1.082
- CC(C)C(N)C(=O)OCC=O: CC(C)C(=N)C(O)OCC=O | 0.824 | 0.821
- CC(C)C(N)C(=O)OCC=O: CC(C)C(=N)C(O)OC=CO | 1.056 | 1.110
- CC(C)C(N)C(=O)OCC=O: CC(C)=C(N)C(O)OC=CO | 1.123 | 1.133
- CC(=O)Oc1nc(C(F)(F)F)c[nH]1: C=C(O)Oc1nc(C(F)(F)F)c[nH]1 | 0.994 | 1.025
- CC(=O)Oc1nc(C(F)(F)F)c[nH]1: C=C(O)Oc1ncc(C(F)(F)F)[nH]1 | 1.057 | 1.082
- CC(=O)Oc1nc(C(F)(F)F)c[nH]1: CC(=O)Oc1ncc(C(F)(F)F)[nH]1 | 0.073 | 0.068
- COC(=O)CN(C)C(=O)CCCl: COC(O)=CN(C)C(O)=CCCl | 2.092 | 2.096
- COC(=O)CN(C)C(=O)CCCl: COC(O)=CN(C)C(=O)CCCl | 0.982 | 0.982
- COC(=O)CN(C)C(=O)CCCl: COC(=O)CN(C)C(O)=CCCl | 0.968 | 1.005
- N#CCNC(=O)c1cccc(Cl)c1: N#CCN=C(O)c1cccc(Cl)c1 | 0.546 | 0.570